Bond strengths, calculated (isolated molecules, 298.15 K, machine-learned potential, ±0.02 eV)

C=Cc1ccc(C)nn1

bond: radicals formed | bond dissociation enthalpy (eV)
C-H: [CH2]c1ccc(C=C)nn1 + hydrogen atom, [H] | 3.931
C-C: C=Cc1cc[c]nn1 + methyl radical, [CH3] | 4.424
C-H: C=[C]c1ccc(C)nn1 + hydrogen atom, [H] | 4.619
C-H: C=Cc1[c]cc(C)nn1 + hydrogen atom, [H] | 4.770
C-H: C=Cc1c[c]c(C)nn1 + hydrogen atom, [H] | 4.798
C-H: [CH]=Cc1ccc(C)nn1 + hydrogen atom, [H] | 4.801
C-C: vinyl radical, [CH]=C + Cc1cc[c]nn1 | 4.922

Nc1nc(=O)[nH]cc1S

S-H: Nc1nc(=O)[nH]cc1[S] + hydrogen atom, [H] | 3.213
C-S: Nc1[c]c[nH]c(=O)n1 + sulfanyl radical, [SH] | 4.013
N-H: NC1=NC(=O)[N]C=C1S + hydrogen atom, [H] | 4.287
N-H: [NH]c1nc(=O)[nH]cc1S + hydrogen atom, [H] | 4.688
C-N: amino radical, [NH2] + O=c1n[c]c(S)c[nH]1 | 4.784
C-H: Nc1nc(=O)[nH][c]c1S + hydrogen atom, [H] | 4.894

COC1NC(OCn2cccn2)(OC(F)(F)F)N(P(C)C)C1OC

C-P: COC1NC(OCn2cccn2)(OC(F)(F)F)N([P]C)C1OC + methyl radical, [CH3] | 3.108
N-P: COC1[N]C(OCn2cccn2)(OC(F)(F)F)NC1OC + C[P]C | 3.578
C-O: COC1[CH]N(P(C)C)C(OCn2cccn2)(OC(F)(F)F)N1 + methoxy radical, C[O] | 3.651
C-O: COC1NC(OCn2cccn2)(OC(F)(F)F)N(P(C)C)C1[O] + methyl radical, [CH3] | 3.693
C-O: methyl radical, [CH3] + COC1C([O])NC(OCn2cccn2)(OC(F)(F)F)N1P(C)C | 3.704
C-O: COC1NC([O])(OC(F)(F)F)N(P(C)C)C1OC + [CH2]n1cccn1 | 3.708
C-O: methoxy radical, C[O] + COC1[CH]NC(OCn2cccn2)(OC(F)(F)F)N1P(C)C | 3.710
C-O: COC1N[C](OC(F)(F)F)N(P(C)C)C1OC + [O]Cn1cccn1 | 4.015
C-H: CO[C]1C(OC)NC(OCn2cccn2)(OC(F)(F)F)N1P(C)C + hydrogen atom, [H] | 4.169
C-H: [CH2]OC1NC(OCn2cccn2)(OC(F)(F)F)N(P(C)C)C1OC + hydrogen atom, [H] | 4.176
C-H: [CH2]OC1C(OC)NC(OCn2cccn2)(OC(F)(F)F)N1P(C)C + hydrogen atom, [H] | 4.195
C-H: COC1NC(O[CH]n2cccn2)(OC(F)(F)F)N(P(C)C)C1OC + hydrogen atom, [H] | 4.205
C-N: [CH2]OC1(OC(F)(F)F)NC(OC)C(OC)N1P(C)C + C1=C[N]N=C1 | 4.224
C-H: CO[C]1NC(OCn2cccn2)(OC(F)(F)F)N(P(C)C)C1OC + hydrogen atom, [H] | 4.227
C-O: COC1N[C](OCn2cccn2)N(P(C)C)C1OC + [O]C(F)(F)F | 4.251
C-H: [CH2]P(C)N1C(OC)C(OC)NC1(OCn1cccn1)OC(F)(F)F + hydrogen atom, [H] | 4.264
C-O: COC1NC([O])(OCn2cccn2)N(P(C)C)C1OC + F[C](F)F | 4.382
N-H: COC1[N]C(OCn2cccn2)(OC(F)(F)F)N(P(C)C)C1OC + hydrogen atom, [H] | 4.647
C-H: COC1NC(OCn2cc[c]n2)(OC(F)(F)F)N(P(C)C)C1OC + hydrogen atom, [H] | 5.088
C-H: COC1NC(OCn2[c]ccn2)(OC(F)(F)F)N(P(C)C)C1OC + hydrogen atom, [H] | 5.208
C-H: COC1NC(OCn2c[c]cn2)(OC(F)(F)F)N(P(C)C)C1OC + hydrogen atom, [H] | 5.226
C-F: COC1NC(OCn2cccn2)(O[C](F)F)N(P(C)C)C1OC + fluorine atom, [F] | 5.514

NCNC(=O)c1cccc(Br)c1

C-Br: NCNC(=O)c1c[c]ccc1 + bromine atom, [Br] | 3.552
C-N: amino radical, [NH2] + [CH2]NC(=O)c1cccc(Br)c1 | 3.589
C-N: [CH2]N + [NH]C(=O)c1cccc(Br)c1 | 3.962
C-H: N[CH]NC(=O)c1cccc(Br)c1 + hydrogen atom, [H] | 4.037
C-N: [NH]CN + O=[C]c1cccc(Br)c1 | 4.208
C-C: NCN[C]=O + Brc1c[c]ccc1 | 4.375
N-H: [NH]CNC(=O)c1cccc(Br)c1 + hydrogen atom, [H] | 4.421
N-H: NC[N]C(=O)c1cccc(Br)c1 + hydrogen atom, [H] | 4.629
C-H: NCNC(=O)c1[c]ccc(Br)c1 + hydrogen atom, [H] | 4.841
C-H: NCNC(=O)c1[c]c(Br)ccc1 + hydrogen atom, [H] | 4.858
C-H: NCNC(=O)c1c[c]cc(Br)c1 + hydrogen atom, [H] | 4.897
C-H: NCNC(=O)c1cc[c]c(Br)c1 + hydrogen atom, [H] | 4.954

Cc1csc(CN)n1

C-N: [CH2]c1nc(C)cs1 + amino radical, [NH2] | 3.130
C-H: Cc1csc([CH]N)n1 + hydrogen atom, [H] | 3.321
C-H: [CH2]c1csc(CN)n1 + hydrogen atom, [H] | 3.909
C-C: Cc1cs[c]n1 + [CH2]N | 4.167
N-H: Cc1csc(C[NH])n1 + hydrogen atom, [H] | 4.330
C-C: methyl radical, [CH3] + NCc1n[c]cs1 | 4.623
C-H: Cc1[c]sc(CN)n1 + hydrogen atom, [H] | 5.114

CCC1CCN(CO)C1

C-N: CCC1CC[N]C1 + [CH2]O | 3.427
C-C: ethyl radical, [CH2]C + OCN1C[CH]CC1 | 3.748
C-C: methyl radical, [CH3] + [CH2]C1CCN(CO)C1 | 3.890
C-O: [CH2]N1CCC(CC)C1 + hydroxyl radical, [OH] | 3.891
C-H: CCC1C[CH]N(CO)C1 + hydrogen atom, [H] | 3.896
C-H: CCC1[CH]N(CO)CC1 + hydrogen atom, [H] | 3.922
C-H: CCC1CCN([CH]O)C1 + hydrogen atom, [H] | 4.071
C-H: CC[C]1CCN(CO)C1 + hydrogen atom, [H] | 4.172
C-H: CCC1[CH]CN(CO)C1 + hydrogen atom, [H] | 4.234
C-H: C[CH]C1CCN(CO)C1 + hydrogen atom, [H] | 4.286
C-H: [CH2]CC1CCN(CO)C1 + hydrogen atom, [H] | 4.392
O-H: CCC1CCN(C[O])C1 + hydrogen atom, [H] | 4.554